**Calculated conformers (isolated molecules, atoms numbered as in the SMILES, hydrogens last, machine-learned potential, ±0.4 kJ/mol)**

C=CC/C=C/C=C/C=C\COC:

conformer	shape	energy above the lowest (kJ/mol)
1	C1-C2-C3-C4 -116°; C2-C3-C4-C5 -117°; C4-C5-C6-C7 -180°; C6-C7-C8-C9 -180°; C8-C9-C10-O11 -120°	0.00
2	C1-C2-C3-C4 -12°; C2-C3-C4-C5 117°; C4-C5-C6-C7 -180°; C6-C7-C8-C9 -180°; C8-C9-C10-O11 -122°	0.61
3	C1-C2-C3-C4 -117°; C2-C3-C4-C5 -118°; C4-C5-C6-C7 180°; C6-C7-C8-C9 -179°; C8-C9-C10-O11 35°	3.17
4	C1-C2-C3-C4 -121°; C2-C3-C4-C5 120°; C4-C5-C6-C7 -180°; C6-C7-C8-C9 179°; C8-C9-C10-O11 133°	3.70
5	C1-C2-C3-C4 -118°; C2-C3-C4-C5 11°; C4-C5-C6-C7 179°; C6-C7-C8-C9 -180°; C8-C9-C10-O11 32°	4.26

C=CC/C=C/C=C\C=C\COC:

conformer	shape	energy above the lowest (kJ/mol)
1	C1-C2-C3-C4 -117°; C2-C3-C4-C5 -116°; C4-C5-C6-C7 180°; C6-C7-C8-C9 180°; C8-C9-C10-O11 -122°	0.00
2	C1-C2-C3-C4 12°; C2-C3-C4-C5 -115°; C4-C5-C6-C7 -180°; C6-C7-C8-C9 180°; C8-C9-C10-O11 -122°	0.61
3	C1-C2-C3-C4 10°; C2-C3-C4-C5 -116°; C4-C5-C6-C7 -180°; C6-C7-C8-C9 -180°; C8-C9-C10-O11 -126°	2.15
4	C1-C2-C3-C4 11°; C2-C3-C4-C5 -116°; C4-C5-C6-C7 -179°; C6-C7-C8-C9 -179°; C8-C9-C10-O11 126°	2.21
5	C1-C2-C3-C4 -116°; C2-C3-C4-C5 -117°; C4-C5-C6-C7 -179°; C6-C7-C8-C9 -180°; C8-C9-C10-O11 -11°	2.30

CS[C@H](N)C(=O)OCOC(C)=O:

conformer	shape	energy above the lowest (kJ/mol)
1	C1-S2-C3-N4 58°; S2-C3-N4-H17 45°; S2-C3-C5-O6 92°; C3-C5-O7-C8 165°; C5-O7-C8-O9 -77°	0.00
2	C1-S2-C3-N4 62°; S2-C3-N4-H17 -79°; S2-C3-C5-O6 95°; C3-C5-O7-C8 172°; C5-O7-C8-O9 -78°	6.15
3	C1-S2-C3-N4 -165°; S2-C3-N4-H17 53°; S2-C3-C5-O6 -90°; C3-C5-O7-C8 179°; C5-O7-C8-O9 -84°	7.20
4	C1-S2-C3-N4 55°; S2-C3-N4-H17 98°; S2-C3-C5-O6 102°; C3-C5-O7-C8 160°; C5-O7-C8-O9 -76°	9.94
5	C1-S2-C3-N4 -64°; S2-C3-N4-H17 -70°; S2-C3-C5-O6 98°; C3-C5-O7-C8 178°; C5-O7-C8-O9 82°	12.37